Reaction enthalpies from bond strengths (computed, gas phase, 298.15 K, bond dissociation enthalpies in kcal/mol, ±0.5 kcal/mol):

CC#CC=NO + Br -> CC#CBr + C=NO; broken C-C in CC#CC=NO 131.1, Br-H in Br 87.2; formed C-Br in CC#CBr 95.5, C-H in C=NO 105.3; ΔH 218.3 - 200.8 = 17.5 kcal/mol

CCCC(=N)N + CCl -> CCC(=N)N + CCCl; broken C-C in CCCC(=N)N 82.2, C-Cl in CCl 83.6; formed C-C in CCC(=N)N 82.6, C-Cl in CCCl 84.7; ΔH 165.8 - 167.3 = -1.5 kcal/mol

O=C1OC(Br)CC1O + [H][H] -> Br + O=C1OCCC1O; broken Br-C in O=C1OC(Br)CC1O 68.4, H-H in [H][H] 104.1; formed Br-H in Br 87.2, C-H in O=C1OCCC1O 98.0; ΔH 172.5 - 185.2 = -12.7 kcal/mol

CN(C)c1cccc(OCCN)c1 + ClCl -> CN(C)c1cccc(OCC(N)Cl)c1 + Cl; broken C-H in CN(C)c1cccc(OCCN)c1 92.2, Cl-Cl in ClCl 57.8; formed C-Cl in CN(C)c1cccc(OCC(N)Cl)c1 81.3, H-Cl in Cl 103.0; ΔH 150.0 - 184.3 = -34.3 kcal/mol